Tautomers, computed (isolated molecules, 298.15 K, from a machine-learned potential, ±0.3 kcal/mol)

tautomer A,tautomer B,ΔH (A to B) (kcal/mol),ΔG (A to B) (kcal/mol),B at equilibrium (%)
N=CCC(=O)O,NC=CC(=O)O,-8.5,-8.4,>99
N=CC=C(O)O,NC=CC(=O)O,-14.8,-15.7,>99